A molecule relaxed and distorted: computed positions (bohr); atoms in the order of the SMILES, hydrogens last

## C=CCC/C(=N/CC(=C)C)OC

Relaxed:
29
positions
C 6.705 5.135 1.002
C 4.544 4.871 2.269
C 2.460 3.044 1.694
C 2.930 1.401 -0.607
C 0.807 -0.417 -1.103
N -1.099 -0.546 0.332
C -3.029 -2.385 -0.300
C -5.260 -2.302 1.457
C -5.458 -0.658 3.352
C -7.253 -4.235 0.891
O 0.995 -1.981 -3.148
C 3.060 -1.710 -4.843
H 8.093 6.518 1.578
H 7.158 3.998 -0.633
H 4.216 6.076 3.893
H 0.694 4.079 1.440
H 2.128 1.839 3.335
H 3.220 2.585 -2.273
H 4.676 0.324 -0.359
H -3.696 -2.104 -2.241
H -2.229 -4.298 -0.275
H -7.105 -0.663 4.566
H -3.984 0.704 3.707
H -8.840 -4.074 2.187
H -7.960 -4.023 -1.035
H -6.484 -6.144 1.041
H 3.036 0.129 -5.768
H 2.809 -3.176 -6.254
H 4.867 -1.983 -3.897

0.0133 hartree higher:
29
positions
C 6.735 5.185 0.987
C 4.565 4.904 2.258
C 2.479 3.022 1.667
C 2.877 1.444 -0.572
C 0.774 -0.463 -1.117
N -1.098 -0.581 0.342
C -2.992 -2.389 -0.334
C -5.252 -2.264 1.427
C -5.468 -0.689 3.390
C -7.261 -4.211 0.928
O 0.986 -2.008 -3.184
C 3.048 -1.786 -4.803
H 8.082 6.506 1.595
H 7.134 3.977 -0.555
H 4.234 6.038 3.917
H 0.679 4.065 1.546
H 2.171 1.835 3.329
H 3.156 2.581 -2.279
H 4.663 0.254 -0.356
H -3.748 -2.127 -2.209
H -2.204 -4.280 -0.254
H -7.143 -0.629 4.590
H -3.925 0.672 3.795
H -8.858 -4.067 2.181
H -8.015 -4.100 -1.086
H -6.464 -6.139 1.117
H 3.109 0.112 -5.809
H 2.855 -3.161 -6.271
H 4.813 -1.959 -3.889